**Conformers (computed, isolated molecules, atoms numbered as in the SMILES, hydrogens last, machine-learned potential, ±0.4 kJ/mol)**

**CO[C@@]12NC[C@@H](NN)[C@@H]1C[C@@H](NN)CO2**

| conformer | shape | relative energy (kJ/mol) |
| --- | --- | --- |
| 1 | C1-O2-C3-N4 57°; C5-C6-N7-N8 -74°; C6-N7-N8-H24 85°; C10-C11-N12-N13 -178°; C11-N12-N13-H31 -93°; O2 on C3 axial; N4 on C3 equatorial; C6 on C9 axial; N12 on C11 equatorial | 0.00 |
| 2 | C1-O2-C3-N4 55°; C5-C6-N7-N8 -165°; C6-N7-N8-H24 -28°; C10-C11-N12-N13 -178°; C11-N12-N13-H31 150°; O2 on C3 axial; N4 on C3 equatorial; C6 on C9 axial; N12 on C11 equatorial | 6.28 |
| 3 | C1-O2-C3-N4 -65°; C5-C6-N7-N8 50°; C6-N7-N8-H24 -23°; C10-C11-N12-N13 -174°; C11-N12-N13-H31 -31°; O2 on C3 axial; N4 on C3 equatorial; C6 on C9 axial; N12 on C11 equatorial | 6.41 |
| 4 | C1-O2-C3-N4 63°; C5-C6-N7-N8 60°; C6-N7-N8-H24 96°; C10-C11-N12-N13 -178°; C11-N12-N13-H31 85° | 8.29 |

**FC(F)[C@@H]1Nc2nnoc2CN1/C=N/c1ccnnc1**

| conformer | shape | relative energy (kJ/mol) |
| --- | --- | --- |
| 1 | F1-C2-C4-N5 -176°; C11-N12-C13-N14 1°; C13-N14-C15-C16 140° | 0.00 |
| 2 | F1-C2-C4-N5 63°; C11-N12-C13-N14 -164°; C13-N14-C15-C16 -141° | 4.20 |
| 3 | F1-C2-C4-N5 -176°; C11-N12-C13-N14 164°; C13-N14-C15-C16 137° | 6.93 |
| 4 | F1-C2-C4-N5 -179°; C11-N12-C13-N14 -176°; C13-N14-C15-C16 -138° | 7.02 |
| 5 | F1-C2-C4-N5 -179°; C11-N12-C13-N14 -179°; C13-N14-C15-C16 -138° | 11.67 |

**O=C(OCCl)OCC(F)(F)F**

| conformer | shape | relative energy (kJ/mol) |
| --- | --- | --- |
| 1 | O1-C2-O3-C4 4°; C2-O3-C4-Cl5 83°; O1-C2-O6-C7 3°; C2-O6-C7-C8 100°; O6-C7-C8-F9 -59° | 0.00 |
| 2 | O1-C2-O3-C4 5°; C2-O3-C4-Cl5 84°; O1-C2-O6-C7 1°; C2-O6-C7-C8 -180°; O6-C7-C8-F9 63° | 0.88 |
| 3 | O1-C2-O3-C4 -4°; C2-O3-C4-Cl5 -84°; O1-C2-O6-C7 3°; C2-O6-C7-C8 102°; O6-C7-C8-F9 61° | 1.18 |
| 4 | O1-C2-O3-C4 0°; C2-O3-C4-Cl5 -177°; O1-C2-O6-C7 -3°; C2-O6-C7-C8 -102°; O6-C7-C8-F9 59° | 8.67 |
| 5 | O1-C2-O3-C4 0°; C2-O3-C4-Cl5 -180°; O1-C2-O6-C7 0°; C2-O6-C7-C8 179°; O6-C7-C8-F9 180° | 9.45 |

**C#CC[C@@H]1N[C@@H]1CCl**

| conformer | shape | relative energy (kJ/mol) |
| --- | --- | --- |
| 1 | C2-C3-C4-N5 -87°; N5-C6-C7-Cl8 -151° | 0.00 |
| 2 | C2-C3-C4-N5 149°; N5-C6-C7-Cl8 86° | 0.04 |
| 3 | C2-C3-C4-N5 -90°; N5-C6-C7-Cl8 86° | 3.89 |
| 4 | C2-C3-C4-N5 151°; N5-C6-C7-Cl8 72° | 10.05 |
| 5 | C2-C3-C4-N5 -76°; N5-C6-C7-Cl8 -153° | 10.26 |